Geometry, calculated (gas phase, Å, at the energy minimum):

14
C5H5NO3
O 1.1646 -0.0789 -2.8567
C -0.4694 0.2399 2.7106
H -0.2299 0.3960 3.7469
C 0.2543 -0.1751 -1.8675
H -2.1140 -0.3133 0.0961
O -0.9037 -0.4204 -2.0677
H 0.6901 -0.2468 -3.6807
N -1.6188 0.0101 2.1823
C 0.9113 0.0595 -0.5355
C -1.3485 -0.1133 0.8197
O 0.5615 0.2854 1.8354
H 1.4474 1.0085 -0.5903
C -0.0235 0.0556 0.6157
H 1.6787 -0.7070 -0.4083
SMILES: O=C(O)Cc1cnco1